## Enthalpies of isomers (computed, gas phase, 298.15 K)

### C9H16BClO5 (±1.1 kJ/mol)

isomer: enthalpy above the lowest of these (kJ/mol)
C[C@@H](C=O)[C@@H]1CCO[C@H](Cl)C[C@@H](B(O)O)O1: 15.5
C[C@@H](C=O)[C@@H]1CCO[C@@H](Cl)C[C@@H](B(O)O)O1: 17.6
C[C@@H](C=O)[C@@H]1CCO[C@@H](Cl)C[C@H](B(O)O)O1: 3.5
C[C@@H](C=O)[C@H]1CCO[C@@H](Cl)C[C@@H](B(O)O)O1: 0.0

### C15H26N4O2S (±1.3 kJ/mol)

C[C@@H]1CSC[C@@H]2CCC[C@@](Cc3noc(N(C)C)n3)(NO)[C@H]21: 0.0
C[C@@H]1CSC[C@@H]2CCC[C@](Cc3noc(N(C)C)n3)(NO)[C@H]21: 19.1
C[C@@H]1CSC[C@@H]2CCC[C@@](Cc3noc(N(C)C)n3)(NO)[C@@H]21: 28.4
C[C@@H]1CSC[C@@H]2CCC[C@](Cc3noc(N(C)C)n3)(NO)[C@@H]21: 25.6

### C9H16O3 (±0.9 kJ/mol)

CC(=O)O[C@H]1CC[C@@H](CO)CC1: 6.0
CC(=O)O[C@H]1CC[C@H](CO)CC1: 0.0

### C6H8F3NO2 (±2 kJ/mol)

COC(CC#N)(OC)C(F)(F)F: 139.6
COC(C#N)(CC(F)(F)F)OC: 147.3
CC(=O)N/C(C)=C\OC(F)(F)F: 31.0
CC(=O)N/C=C(\O)CC(F)(F)F: 0.0

### C10H14F3NO (±1 kJ/mol)

FC(F)(F)[C@@H]1C[C@@H]2CC[C@H]3OCC[C@@]23N1: 7.7
FC(F)(F)[C@@H]1C[C@H]2CC[C@@H]3OCC[C@]23N1: 0.0
FC(F)(F)[C@@H]1C[C@H]2CC[C@@H]3OCC[C@@]23N1: 241.8
FC(F)(F)[C@@H]1C[C@@H]2CC[C@@H]3OCC[C@]23N1: 58.8

### C12H19N4O2P (±1.2 kJ/mol)

C[P@@](CC(N)=O)n1cc2c(n1)[C@@H]1NCCCC[C@@H]1O2: 3.7
C[P@@](CC(N)=O)n1cc2c(n1)[C@@H]1NCCCC[C@H]1O2: 6.2
C[P@@](CC(N)=O)n1cc2c(n1)[C@H]1NCCCC[C@H]1O2: 0.0
C[P@@](CC(N)=O)n1cc2c(n1)[C@H]1NCCCC[C@@H]1O2: 7.8

### C13H21F3O (±1.1 kJ/mol)

OCC[C@@H]1CCCC[C@]2(C(F)(F)F)CCC[C@H]12: 13.3
OCC[C@@H]1CCCC[C@@]2(C(F)(F)F)CCC[C@H]12: 19.0
OCC[C@@H]1CCCC[C@@]2(C(F)(F)F)CCC[C@@H]12: 0.0
OCC[C@@H]1CCCC[C@]2(C(F)(F)F)CCC[C@@H]12: 15.5

### C11H11ClO2 (±1 kJ/mol)

C/C(=C\c1ccc(Cl)cc1)CC(=O)O: 2.3
C/C(=C/c1ccc(Cl)cc1)CC(=O)O: 0.0